**Computed enthalpies of homolysis (gas phase, 298.15 K, from a machine-learned potential, ±2 kJ/mol)**

CC(=O)c1cnc(-c2ccccc2)nc1

bond: radicals formed; enthalpy of homolysis (kJ/mol)
C-C: methyl radical, [CH3] + O=[C]c1cnc(-c2ccccc2)nc1; 359
C-C: acetyl radical, C[C]=O + [c]1cnc(-c2ccccc2)nc1; 415
C-C: CC(=O)c1cn[c]nc1 + phenyl radical, [c]1ccccc1; 496
C-H: [CH2]C(=O)c1cnc(-c2ccccc2)nc1 + hydrogen atom, [H]; 404
C-H: CC(=O)c1[c]nc(-c2ccccc2)nc1 + hydrogen atom, [H]; 439
C-H: CC(=O)c1cnc(-c2[c]cccc2)nc1 + hydrogen atom, [H]; 476
C-H: CC(=O)c1cnc(-c2c[c]ccc2)nc1 + hydrogen atom, [H]; 472
C-H: CC(=O)c1cnc(-c2cc[c]cc2)nc1 + hydrogen atom, [H]; 472

CS(=O)(=O)Cc1cccc(F)c1

C-S: methyl radical, [CH3] + O=[S](=O)Cc1cccc(F)c1; 304
C-S: C[S](=O)=O + [CH2]c1cccc(F)c1; 252
C-C: [CH2]S(C)(=O)=O + Fc1c[c]ccc1; 445
C-F: CS(=O)(=O)Cc1c[c]ccc1 + fluorine atom, [F]; 528
C-H: [CH2]S(=O)(=O)Cc1cccc(F)c1 + hydrogen atom, [H]; 438
C-H: CS(=O)(=O)[CH]c1cccc(F)c1 + hydrogen atom, [H]; 385
C-H: CS(=O)(=O)Cc1[c]ccc(F)c1 + hydrogen atom, [H]; 476
C-H: CS(=O)(=O)Cc1c[c]cc(F)c1 + hydrogen atom, [H]; 474
C-H: CS(=O)(=O)Cc1cc[c]c(F)c1 + hydrogen atom, [H]; 484
C-H: CS(=O)(=O)Cc1[c]c(F)ccc1 + hydrogen atom, [H]; 483